Reaction thermochemistry, computed (gas phase, 298.15 K, ±0.4 to 1 kcal/mol):

| reaction | ΔH (kcal/mol) | ΔG (kcal/mol) |
| --- | --- | --- |
| CCCOC(=O)c1cccc(C#N)c1 + O[N+](=O)[O-] -> CCCOC(=O)c1cc(C#N)ccc1[N+](=O)[O-] + O | -22.0 | -20.3 |
| CCCOC(=O)c1cccc(C#N)c1 + C -> CC + CCOC(=O)c1cccc(C#N)c1 | 2.7 | 1.7 |
| CCCOC(=O)c1cccc(C#N)c1 + ClCl -> CCCOC(=O)c1cc(C#N)ccc1Cl + Cl | -23.5 | -22.8 |
| CCCOC(=O)c1cccc(C#N)c1 + O -> CCCO + N#Cc1cccc(C(=O)O)c1 | 5.6 | 3.9 |
| CCCOC(=O)c1cccc(C#N)c1 + ClCl -> CC(Cl)COC(=O)c1cccc(C#N)c1 + Cl | -30.1 | -28.8 |
| CCCOC(=O)c1cccc(C#N)c1 + O -> CCCOC(=O)c1cccc(C(N)=O)c1 | -18.3 | -6.9 |
| CCCOC(=O)c1cccc(C#N)c1 + C -> CCCOC=O + Cc1cccc(C#N)c1 | 9.1 | 6.0 |
| CCCOC(=O)c1cccc(C#N)c1 + ClCl -> CCC(Cl)OC(=O)c1cccc(C#N)c1 + Cl | -30.4 | -29.3 |
| O=CC1CCCC(OO)C1 + NO -> ON=CC1CCCC(OO)C1 + O | -10.1 | -10.3 |
| O=CC1CCCC(OO)C1 + OO -> O=C(O)C1CCCC(OO)C1 + O | -88.7 | -87.0 |
| O=CC1CCCC(OO)C1 + CO -> COC(O)C1CCCC(OO)C1 | -8.7 | 2.6 |
| O=CC1CCCC(OO)C1 + C#N -> N#CC(O)C1CCCC(OO)C1 | -10.9 | -1.2 |
| O=CC1CCCC(OO)C1 + CN -> CN=CC1CCCC(OO)C1 + O | -2.8 | -1.3 |
| O=CC1CCCC(OO)C1 + ClCl -> O=CC1CC(Cl)CC(OO)C1 + Cl | -28.3 | -29.1 |
| O=CC1CCCC(OO)C1 + [H][H] -> OCC1CCCC(OO)C1 | -15.6 | -6.5 |
| O=CC1CCCC(OO)C1 + O -> OOC1CCCC(C(O)O)C1 | -4.7 | 5.4 |
| COC(=O)C1CC(OC)CO1 + O -> CO + COC1COC(C(=O)O)C1 | 3.0 | 2.1 |
| COC(=O)C1CC(OC)CO1 + C -> COC1COC(C)C1 + COC=O | 5.9 | 3.6 |
| COC(=O)C1CC(OC)CO1 + ClCl -> COC(=O)C1(Cl)CC(OC)CO1 + Cl | -30.4 | -29.9 |
| COC(=O)C1CC(OC)CO1 + ClCl -> COC(=O)C1OCC(OC)C1Cl + Cl | -27.5 | -27.1 |
| C#CCOC(=O)NCN + C -> C#C + CCOC(=O)NCN | 2.2 | 2.3 |
| C#CCOC(=O)NCN + ClCl -> C#CCOC(=O)NC(N)Cl + Cl | -31.8 | -30.7 |
| C#CCOC(=O)NCN + ClCl -> C#CC(Cl)OC(=O)NCN + Cl | -27.3 | -26.6 |
| C#CCOC(=O)NCN + [H][H] -> C=CCOC(=O)NCN | -43.0 | -34.0 |
| C#CCOC(=O)NCN + O -> C#CCO + NCNC(=O)O | 2.3 | 0.9 |
| C#CCOC(=O)NCN + O -> C#CCOC(=O)O + NCN | 9.6 | 8.9 |
| C#CCOC(=O)NCN + C -> C#CC + COC(=O)NCN | 0.1 | -1.3 |
| COc1cccc(C=O)c1C(C)C + C#N -> COc1cccc(C(O)C#N)c1C(C)C | -11.4 | -0.1 |
| COc1cccc(C=O)c1C(C)C + OO -> COc1cccc(C(=O)O)c1C(C)C + O | -86.5 | -85.0 |
| COc1cccc(C=O)c1C(C)C + O[N+](=O)[O-] -> COc1c([N+](=O)[O-])ccc(C=O)c1C(C)C + O | -22.5 | -21.0 |
| COc1cccc(C=O)c1C(C)C + CN -> CN=Cc1cccc(OC)c1C(C)C + O | -5.1 | -3.9 |
| COc1cccc(C=O)c1C(C)C + [H][H] -> COc1cccc(CO)c1C(C)C | -16.4 | -7.6 |
| COc1cccc(C=O)c1C(C)C + O -> COc1cccc(C(O)O)c1C(C)C | -4.8 | 6.8 |
| COc1cccc(C=O)c1C(C)C + CO -> COc1cccc(C(O)OC)c1C(C)C | -9.7 | 3.4 |
| COc1cccc(C=O)c1C(C)C + C -> CC + CCc1c(C=O)cccc1OC | 0.5 | -0.4 |
| FCCCCF + C -> CCCCF + CF | 6.4 | 5.3 |
| FCCCCF + C -> CCCF + CCF | 2.6 | 0.7 |
| FCCCCF + ClCl -> FCCC(Cl)CF + Cl | -29.8 | -29.0 |
| FCCCCF + ClCl -> FCCCC(F)Cl + Cl | -31.1 | -30.4 |
| CCc1cccc(C(=O)Cc2ccccc2)c1 + CN -> CCc1cccc(C(Cc2ccccc2)=NC)c1 + O | -0.1 | 1.4 |
| CCc1cccc(C(=O)Cc2ccccc2)c1 + C -> CCc1cccc(C=O)c1 + CCc1ccccc1 | 8.4 | 5.0 |
| CCc1cccc(C(=O)Cc2ccccc2)c1 + ClCl -> CCc1cccc(C(=O)Cc2ccc(Cl)cc2)c1 + Cl | -29.3 | -28.6 |
| CCc1cccc(C(=O)Cc2ccccc2)c1 + CO -> CCc1cccc(C(O)(Cc2ccccc2)OC)c1 | -8.9 | 4.1 |
| CCc1cccc(C(=O)Cc2ccccc2)c1 + [H][H] -> CCc1cccc(C(O)Cc2ccccc2)c1 | -14.1 | -5.2 |
| CCc1cccc(C(=O)Cc2ccccc2)c1 + ClCl -> CCc1ccc(Cl)c(C(=O)Cc2ccccc2)c1 + Cl | -25.9 | -25.5 |
| CCc1cccc(C(=O)Cc2ccccc2)c1 + O -> CCc1cccc(C(O)(O)Cc2ccccc2)c1 | -4.6 | 7.0 |
| CCc1cccc(C(=O)Cc2ccccc2)c1 + ClCl -> CC(Cl)c1cccc(C(=O)Cc2ccccc2)c1 + Cl | -30.5 | -29.5 |
| CC(C)(C)C1CCN(S(C)(=O)=O)CC1 + ClCl -> CC(C)(C)C1(Cl)CCN(S(C)(=O)=O)CC1 + Cl | -31.9 | -30.7 |
| CC(C)(C)C1CCN(S(C)(=O)=O)CC1 + C -> CC(C)C + CC1CCN(S(C)(=O)=O)CC1 | 2.1 | -0.2 |
| CC(C)(C)C1CCN(S(C)(=O)=O)CC1 + ClCl -> CC(C)(C)C1CCN(S(C)(=O)=O)C(Cl)C1 + Cl | -34.3 | -33.4 |
| CC(=O)OC1CCC(C#N)C1=O + O -> CC(=O)O + N#CC1CCC(O)C1=O | 2.2 | 0.2 |
| CC(=O)OC1CCC(C#N)C1=O + C#N -> CC(=O)OC1CCC(C#N)C1(O)C#N | -13.9 | -2.1 |
| CC(=O)OC1CCC(C#N)C1=O + O -> CC(=O)OC1CCC(C(N)=O)C1=O | -22.6 | -10.9 |
| CC(=O)OC1CCC(C#N)C1=O + C -> C#N + CC(=O)OC1CCC(C)C1=O | 5.7 | 5.2 |
| CC(=O)OC1CCC(C#N)C1=O + [H][H] -> CC(=O)OC1CCC(C#N)C1O | -20.4 | -11.3 |
| CC(=O)OC1CCC(C#N)C1=O + CO -> COC1(O)C(C#N)CCC1OC(C)=O | -12.1 | 0.9 |
| CC(=O)OC1CCC(C#N)C1=O + CN -> CN=C1C(C#N)CCC1OC(C)=O + O | -2.5 | -1.7 |
| CC(=O)OC1CCC(C#N)C1=O + NO -> CC(=O)OC1CCC(C#N)C1=NO + O | -11.1 | -10.0 |
| CN=CCSC + [H][H] -> CNCCSC | -19.5 | -10.5 |
| CN=CCSC + ClCl -> CN=CC(Cl)SC + Cl | -26.9 | -26.5 |
| CN=CCSC + C -> CC=NC + CSC | 3.7 | 2.2 |
| CN=CCSC + C -> C=NC + CCSC | 9.0 | 7.3 |
| CN=CCSC + OO -> CN=CCS(C)=O + O | -51.3 | -49.7 |
| CN=CCSC + ClCl -> CSCC=NCCl + Cl | -28.3 | -27.6 |
| N#CCC1CN1c1ccc(F)cc1 + C -> CC#N + CC1CN1c1ccc(F)cc1 | 1.0 | -0.3 |
| N#CCC1CN1c1ccc(F)cc1 + ClCl -> N#CC(Cl)C1CN1c1ccc(F)cc1 + Cl | -23.6 | -22.9 |
| N#CCC1CN1c1ccc(F)cc1 + C -> C#N + CCC1CN1c1ccc(F)cc1 | 8.5 | 8.1 |
| N#CCC1CN1c1ccc(F)cc1 + ClCl -> N#CCC1CN1c1ccc(F)cc1Cl + Cl | -28.4 | -27.4 |
| N#CCC1CN1c1ccc(F)cc1 + O[N+](=O)[O-] -> N#CCC1CN1c1ccc(F)c([N+](=O)[O-])c1 + O | -23.5 | -21.9 |
| N#CCC1CN1c1ccc(F)cc1 + O -> NC(=O)CC1CN1c1ccc(F)cc1 | -19.4 | -7.7 |
| N#CCC1CN1c1ccc(F)cc1 + ClCl -> N#CCC1(Cl)CN1c1ccc(F)cc1 + Cl | -27.5 | -26.6 |
| N#CCC1CN1c1ccc(F)cc1 + ClCl -> N#CCC1CN1c1ccc(F)c(Cl)c1 + Cl | -26.4 | -25.7 |
| CS(=O)(=O)c1cnccc1N + ClCl -> CS(=O)(=O)c1cnc(Cl)cc1N + Cl | -30.6 | -30.1 |
| CS(=O)(=O)c1cnccc1N + O[N+](=O)[O-] -> CS(=O)(=O)c1cnc([N+](=O)[O-])cc1N + O | -27.5 | -26.2 |
| CS(=O)(=O)c1cnccc1N + ClCl -> Nc1ccncc1S(=O)(=O)CCl + Cl | -22.8 | -22.2 |
| CS(=O)(=O)c1cnccc1N + O[N+](=O)[O-] -> CS(=O)(=O)c1cncc([N+](=O)[O-])c1N + O | -28.3 | -26.6 |
| CS(=O)(=O)c1cnccc1N + ClCl -> CS(=O)(=O)c1cncc(Cl)c1N + Cl | -29.0 | -28.4 |